## Calculated isomers (isolated molecules, 298.15 K)

### C11H12N2 (±0.01 eV)

| isomer | ΔH relative to the lowest isomer listed (eV) |
| --- | --- |
| N#CC/N=C\CCc1ccccc1 | 0.066 |
| N#CC/N=C/CCc1ccccc1 | 0.000 |

### C17H33N3OS (±0.014 eV)

| isomer | ΔH relative to the lowest isomer listed (eV) |
| --- | --- |
| CC(C)(C)NN[C@@]12CCCCCC[C@H]1CCN(C=O)C[C@H]2S | 0.000 |
| CC(C)(C)NN[C@@]12CCCCCC[C@@H]1CCN(C=O)C[C@@H]2S | 0.026 |
| CC(C)(C)NN[C@@]12CCCCCC[C@@H]1CCN(C=O)C[C@H]2S | 0.064 |
| CC(C)(C)NN[C@@]12CCCCCC[C@H]1CCN(C=O)C[C@@H]2S | 0.009 |

### C11H15NO2 (±0.03 eV)

| isomer | ΔH relative to the lowest isomer listed (eV) |
| --- | --- |
| CC(=O)N[C@@H]1CC[C@H](c2ccco2)C1 | 0.597 |
| COCOC(=N)CCc1ccccc1 | 1.258 |
| CN(C)[C@@H](O)C(=O)Cc1ccccc1 | 1.022 |
| Cc1ccc(C[C@@](N)(O)[C@@H]2CO2)cc1 | 1.427 |
| NCC[C@@H](Cc1ccccc1)C(=O)O | 0.000 |
| CC(=O)Oc1ccncc1C(C)(C)C | 0.374 |
| C=C(C)CC(=O)N(C)Cc1ccco1 | 1.617 |
| COC(=O)c1ccncc1C(C)(C)C | 0.633 |

### C14H15N (±0.011 eV)

| isomer | ΔH relative to the lowest isomer listed (eV) |
| --- | --- |
| C=C(/C=C\C(C)C)c1ccc(C#N)cc1 | 0.089 |
| C=C(/C=C/C(C)C)c1ccc(C#N)cc1 | 0.000 |

### C10H17NO2 (±0.01 eV)

| isomer | ΔH relative to the lowest isomer listed (eV) |
| --- | --- |
| C=C[C@@H](CC(C)=O)O/C=C\N(C)C | 0.004 |
| C=C[C@@H](CC(C)=O)O/C=C/N(C)C | 0.000 |

### C14H32N5O3P (±0.014 eV)

| isomer | ΔH relative to the lowest isomer listed (eV) |
| --- | --- |
| CN[C@@]1(P(C)C)C[C@@H]([C@@H](C)C(=O)OC)[C@H](N)N(CCO)[C@H]1NN | 0.146 |
| CN[C@@]1(P(C)C)C[C@H]([C@@H](C)C(=O)OC)[C@H](N)N(CCO)[C@H]1NN | 0.174 |
| CN[C@@]1(P(C)C)C[C@@H]([C@H](C)C(=O)OC)[C@@H](N)N(CCO)[C@@H]1NN | 0.104 |
| CN[C@@]1(P(C)C)C[C@H]([C@@H](C)C(=O)OC)[C@@H](N)N(CCO)[C@H]1NN | 0.000 |

### C9H13NO (±0.02 eV)

| isomer | ΔH relative to the lowest isomer listed (eV) |
| --- | --- |
| CCOc1ncc(C)cc1C | 0.000 |
| C=CC(C=C)N/C=C\[C@@H]1CO1 | 3.314 |
| C=CC[C@@](O)(C#N)C1CCC1 | 1.742 |

### C7H14N2S (±0.009 eV)

| isomer | ΔH relative to the lowest isomer listed (eV) |
| --- | --- |
| C1CS[C@@H]2NCC[C@H]2CN1 | 0.116 |
| C1CS[C@@H]2NCC[C@@H]2CN1 | 0.000 |